## Geometry (computed, gas phase, Å, at the energy minimum)

44
C18H21N3O2
N -1.84 -5.05 2.57
C 2.67 1.85 -2.37
C 1.79 3.09 -2.15
H 0.98 0.67 -2.94
C -0.01 -0.36 -0.89
H -4.37 -3.03 -0.58
N -0.10 -1.39 0.01
C -0.99 -3.21 1.27
C -2.40 -2.18 -0.40
C 1.83 0.59 -2.26
H 0.50 0.96 1.81
H 1.31 3.37 -3.09
H -0.69 4.78 1.44
C -3.43 -3.09 -0.05
H -0.05 4.88 -0.99
O -0.92 -0.06 -1.65
H 2.02 -0.19 -0.26
H -0.22 2.51 -1.57
H 3.47 1.83 -1.63
H 1.32 4.56 0.07
H 1.31 -4.19 3.36
H -2.56 -1.45 -1.17
H -0.83 1.34 0.71
N 0.21 -3.23 1.91
H -0.51 -5.80 3.94
H 2.10 2.04 0.31
H 3.15 1.91 -3.35
C -3.26 -4.04 0.92
C -0.54 3.88 0.85
C 0.39 4.14 -0.32
C 0.15 1.67 1.06
H -1.52 3.53 0.49
C 1.30 0.40 -0.83
O 0.01 2.91 1.72
C -2.02 -4.11 1.60
H 2.41 3.93 -1.85
C 1.12 1.76 -0.11
C 0.36 -4.15 2.84
H -4.04 -4.74 1.19
C -1.19 -2.23 0.25
C -0.67 -5.06 3.17
H 2.40 -0.29 -2.56
C 0.70 2.85 -1.08
H 0.69 -1.59 0.60

Structure: O=C(Nc1cccc2nccnc12)[C@H]1CCC[C@@H]2CCOC[C@H]21